Conformers (calculated, isolated molecules, atoms numbered as in the SMILES, hydrogens last, machine-learned potential, ±0.1 kcal/mol)

FC(F)(F)c1ccc(C2=CCC[C@@H]2S)cc1

conformer	shape	ΔE (kcal/mol)
1	F1-C2-C5-C6 152°; C7-C8-C9-C10 -169°; C12-C13-S14-H25 -68°	0.00
2	F1-C2-C5-C6 155°; C7-C8-C9-C10 34°; C12-C13-S14-H25 -64°	0.61
3	F1-C2-C5-C6 -27°; C7-C8-C9-C10 -146°; C12-C13-S14-H25 60°	1.16

O=[N+]([O-])N1CCO[C@@H](Cc2ccccc2)C1

conformer	shape	ΔE (kcal/mol)
1	O1-N2-N4-C5 -158°; O7-C8-C9-C10 -173°; C8-C9-C10-C11 76°	0.00
2	O1-N2-N4-C5 -158°; O7-C8-C9-C10 70°; C8-C9-C10-C11 105°	0.44
3	O1-N2-N4-C5 24°; O7-C8-C9-C10 -66°; C8-C9-C10-C11 86°	0.46
4	O1-N2-N4-C5 161°; O7-C8-C9-C10 -166°; C8-C9-C10-C11 80°	1.70

C[S@@](=O)[C@@H]1CC[C@@H](CCl)C1=O

conformer	shape	ΔE (kcal/mol)
1	C1-S2-C4-C5 -167°; C6-C7-C8-Cl9 58°	0.00
2	C1-S2-C4-C5 -64°; C6-C7-C8-Cl9 56°	0.18
3	C1-S2-C4-C5 -64°; C6-C7-C8-Cl9 -65°	0.30
4	C1-S2-C4-C5 -167°; C6-C7-C8-Cl9 -67°	0.30
5	C1-S2-C4-C5 -166°; C6-C7-C8-Cl9 -68°	0.55

C[S@@](=O)[C@@H]1CC[C@H](CCl)C1=O

conformer	shape	ΔE (kcal/mol)
1	C1-S2-C4-C5 -169°; C6-C7-C8-Cl9 -57°	0.00
2	C1-S2-C4-C5 -165°; C6-C7-C8-Cl9 66°	0.03
3	C1-S2-C4-C5 -64°; C6-C7-C8-Cl9 66°	0.89
4	C1-S2-C4-C5 -74°; C6-C7-C8-Cl9 67°	1.31

C=CCc1ccc([S@@](C)=O)cc1

conformer	shape	ΔE (kcal/mol)
1	C1-C2-C3-C4 1°; C2-C3-C4-C5 88°; C6-C7-S8-C9 77°	0.00
2	C1-C2-C3-C4 -1°; C2-C3-C4-C5 90°; C6-C7-S8-C9 -105°	0.01
3	C1-C2-C3-C4 119°; C2-C3-C4-C5 -52°; C6-C7-S8-C9 79°	0.04
4	C1-C2-C3-C4 -121°; C2-C3-C4-C5 79°; C6-C7-S8-C9 77°	0.20
5	C1-C2-C3-C4 -120°; C2-C3-C4-C5 -98°; C6-C7-S8-C9 80°	0.28

CN[C@@H]1CCC[C@@H](OC(F)(F)F)[C@@H](CN)C1

conformer	shape	ΔE (kcal/mol)
1	C1-N2-C3-C4 -163°; C6-C7-O8-C9 -103°; C7-O8-C9-F10 177°; C7-C13-C14-N15 -173°; C13-C14-N15-H32 64°	0.00
2	C1-N2-C3-C4 -165°; C6-C7-O8-C9 -96°; C7-O8-C9-F10 -65°; C7-C13-C14-N15 -165°; C13-C14-N15-H32 70°	0.30
3	C1-N2-C3-C4 -171°; C6-C7-O8-C9 -103°; C7-O8-C9-F10 59°; C7-C13-C14-N15 -57°; C13-C14-N15-H32 -145°	1.63
4	C1-N2-C3-C4 79°; C6-C7-O8-C9 -102°; C7-O8-C9-F10 57°; C7-C13-C14-N15 -169°; C13-C14-N15-H32 75°	3.29
5	C1-N2-C3-C4 -171°; C6-C7-O8-C9 -93°; C7-O8-C9-F10 178°; C7-C13-C14-N15 70°; C13-C14-N15-H32 -71°	3.38